**Computed geometry (gas phase, Å, at the energy minimum)**

C[C@](C(N)=O)(c1ncncn1)c1cc(CN)cc2ccccc12, C17H17N5O:

Rotational constants (GHz): 0.341, 0.255, 0.179

40
C[C@](C(N)=O)(c1ncncn1)c1cc(CN)cc2ccccc12
O 2.924 -1.704 -1.402
C -0.310 1.119 0.535
C 1.720 -1.558 -1.393
H -0.121 -2.453 -1.306
H 1.792 1.893 -1.382
H -0.768 0.342 3.847
H -0.691 1.200 -5.169
C 0.525 0.005 0.179
C -0.845 0.664 -4.242
H -1.967 2.343 3.272
C -1.513 3.174 0.018
H 1.244 -3.515 -1.432
H 2.969 0.723 -0.764
H 1.519 -1.735 0.920
H -3.094 -1.027 -2.694
C -0.042 -0.052 -2.269
C -1.621 2.293 2.247
C -1.988 3.253 1.341
H 0.846 -3.862 3.662
N -1.195 -0.673 -1.983
C 1.076 -0.148 -1.243
H -0.509 -3.253 3.000
C 0.880 -0.894 1.153
C -0.398 0.246 2.833
C -2.147 -0.546 -2.900
H 2.593 0.772 -2.488
C 2.178 0.883 -1.492
H -0.341 2.130 -1.390
N 0.853 -2.594 -1.515
N 0.185 0.617 -3.399
H 1.950 -1.796 3.585
N 0.498 -3.161 3.023
C -0.698 2.140 -0.372
H -2.630 4.070 1.639
C 0.429 -0.786 2.492
C -0.779 1.218 1.874
H -1.786 3.937 -0.698
H 0.445 -1.565 4.470
N -2.043 0.121 -4.049
C 0.863 -1.822 3.491

C[C@](C(N)=O)(c1ncsc1CN)N1CC[C@@H](OC(F)(F)F)C1, C12H17F3N4O2S:

Rotational constants (GHz): 0.448, 0.177, 0.162

39
C[C@](C(N)=O)(c1ncsc1CN)N1CC[C@@H](OC(F)(F)F)C1
H -0.862 1.608 -2.896
C 2.000 1.104 1.155
C 0.646 1.601 0.680
H -0.285 0.145 -2.125
N -0.869 0.979 -2.113
H -4.547 -2.802 -0.835
H 0.694 2.092 -0.287
O 2.722 0.501 0.048
C 0.332 -2.178 -0.871
H 0.546 -2.094 -2.913
H 1.875 0.255 3.155
H -2.552 0.226 2.073
H 1.764 -1.378 -2.095
C 3.599 1.290 -0.574
O -2.200 2.412 -0.980
F 3.061 2.429 -1.026
C -1.935 -0.976 -0.255
H -2.079 1.890 1.651
H 0.861 -1.697 -0.057
C -1.502 0.412 0.190
H -0.420 0.207 2.720
C -1.570 1.372 -1.032
H 0.583 -3.243 -0.857
H 0.246 2.311 1.420
N 0.761 -1.515 -2.111
C 0.152 -0.271 1.916
N -0.102 0.354 0.622
C -1.150 -2.028 -0.669
F 4.091 0.625 -1.609
N -3.291 -1.210 -0.294
C -2.452 0.944 1.262
F 4.623 1.646 0.214
H -3.433 1.118 0.834
S -2.170 -3.343 -1.116
H -0.118 -1.327 1.897
C -3.549 -2.407 -0.728
H 2.253 -0.902 1.883
H 2.622 1.880 1.594
C 1.654 -0.029 2.128

C[C@H](C(N)=O)[C@]1(F)C[C@@]2(Cl)CSCO[C@H]21, C9H13ClFNO2S:

Rotational constants (GHz): 0.847, 0.336, 0.294

28
C[C@H](C(N)=O)[C@]1(F)C[C@@]2(Cl)CSCO[C@H]21
H 3.232 -0.208 2.699
C 0.892 -1.377 0.603
H 3.162 -0.216 0.978
O 0.995 -1.245 2.998
H -1.347 -0.040 1.652
H -0.886 -2.294 1.434
C 0.212 -0.106 0.118
H 0.755 1.461 -2.463
C -0.065 -2.549 0.767
C -0.797 0.639 1.006
H -0.238 2.659 -0.569
H -0.102 0.974 -3.948
H 1.654 -1.625 -0.139
S -1.434 2.406 -2.621
N 2.827 -0.571 1.854
H -0.464 -2.860 -0.195
C -1.594 1.018 -0.264
H -0.388 1.459 1.590
C -1.264 2.393 -0.823
F 1.233 0.782 -0.261
C 1.563 -1.063 1.938
O -0.563 -0.133 -2.337
H 0.460 -3.392 1.209
C -0.194 1.124 -2.877
H -1.935 3.141 -0.408
H -1.474 -1.049 -0.816
Cl -3.360 0.828 -0.144
C -0.878 -0.154 -0.981